**Bond dissociation enthalpies (calculated, gas phase, 298.15 K, ±2 kJ/mol)**

N#CC(CB(O)O)C(F)(F)F:

| bond | radicals formed | bond dissociation enthalpy (kJ/mol) |
| --- | --- | --- |
| B-O | N#CC(C[B]O)C(F)(F)F + [OH] (hydroxyl radical) | 624.6 |
| C-F | N#CC(CB(O)O)[C](F)F + [F] (fluorine atom) | 532.2 |
| O-H | N#CC(CB([O])O)C(F)(F)F + [H] (hydrogen atom) | 483.8 |
| C-C | [C]#N + OB(O)C[CH]C(F)(F)F | 479.2 |
| C-B | [CH2]C(C#N)C(F)(F)F + O[B]O | 445.1 |
| C-H | N#CC([CH]B(O)O)C(F)(F)F + [H] (hydrogen atom) | 408.5 |
| C-H | N#C[C](CB(O)O)C(F)(F)F + [H] (hydrogen atom) | 386.8 |
| C-C | N#C[CH]CB(O)O + F[C](F)F | 361.2 |
| C-C | N#C[CH]C(F)(F)F + [CH2]B(O)O | 346.1 |

NC(CF)CC(F)(F)F:

| bond | radicals formed | bond dissociation enthalpy (kJ/mol) |
| --- | --- | --- |
| C-F | NC(CF)C[C](F)F + [F] (fluorine atom) | 532.4 |
| C-F | [CH2]C(N)CC(F)(F)F + [F] (fluorine atom) | 473.8 |
| C-H | NC([CH]C(F)(F)F)CF + [H] (hydrogen atom) | 425.8 |
| N-H | [NH]C(CF)CC(F)(F)F + [H] (hydrogen atom) | 425.7 |
| C-H | NC([CH]F)CC(F)(F)F + [H] (hydrogen atom) | 421.3 |
| C-C | [CH2]C(N)CF + F[C](F)F | 419.2 |
| C-H | N[C](CF)CC(F)(F)F + [H] (hydrogen atom) | 379.2 |
| C-N | [NH2] (amino radical) + FC[CH]CC(F)(F)F | 363.5 |
| C-C | N[CH]CC(F)(F)F + [CH2]F | 351.2 |
| C-C | N[CH]CF + [CH2]C(F)(F)F | 350.7 |

O=CCC=Cc1ccco1:

| bond | radicals formed | bond dissociation enthalpy (kJ/mol) |
| --- | --- | --- |
| C-C | [CH]=CCC=O + [c]1ccco1 | 530.2 |
| C-H | O=CCC=Cc1c[c]co1 + [H] (hydrogen atom) | 502.5 |
| C-H | O=CCC=Cc1[c]cco1 + [H] (hydrogen atom) | 502.4 |
| C-H | O=CCC=Cc1cc[c]o1 + [H] (hydrogen atom) | 501.9 |
| C-H | O=CC[C]=Cc1ccco1 + [H] (hydrogen atom) | 459.3 |
| C-H | O=CCC=[C]c1ccco1 + [H] (hydrogen atom) | 440.3 |
| C-C | [CH2]C=O + [CH]=Cc1ccco1 | 398.4 |
| C-H | O=[C]CC=Cc1ccco1 + [H] (hydrogen atom) | 372.2 |
| C-H | O=C[CH]C=Cc1ccco1 + [H] (hydrogen atom) | 311.5 |
| C-C | [CH]=O (formyl radical) + [CH2]C=Cc1ccco1 | 260.4 |